## Computed isomers (gas phase, 298.15 K, ±1 kJ/mol)

### C10H15NO4

| isomer | ΔH relative to the lowest isomer listed (kJ/mol) |
| --- | --- |
| C=C[C@H](OC/C=C\NC(C)=O)C(=O)OC | 0 |
| C=C[C@H](OC/C=C/NC(C)=O)C(=O)OC | 19 |

### C4H11NOS2

| isomer | ΔH relative to the lowest isomer listed (kJ/mol) |
| --- | --- |
| C[S@](=O)[C@H](CN)CS | 7 |
| C[S@](=O)[C@@H](CN)CS | 0 |

### C19H23N3O2

| isomer | ΔH relative to the lowest isomer listed (kJ/mol) |
| --- | --- |
| O=C(Nc1ccc2ccccc2c1)N[C@H]1CN[C@H]2OCCC[C@H]2C1 | 15 |
| O=C(Nc1ccc2ccccc2c1)N[C@H]1CN[C@@H]2OCCC[C@@H]2C1 | 25 |
| O=C(Nc1ccc2ccccc2c1)N[C@H]1CN[C@H]2OCCC[C@@H]2C1 | 0 |
| O=C(Nc1ccc2ccccc2c1)N[C@H]1CN[C@@H]2OCCC[C@H]2C1 | 12 |